Electron affinities of radicals (calculated, isolated molecules, 298.15 K, ±1.8 kJ/mol)

radical       anion          electron affinity (kJ/mol)
[O]CN1C=CCC1  [O-]CN1C=CCC1  216